Conformers, calculated (isolated molecules, atoms numbered as in the SMILES, hydrogens last, ±0.4 kJ/mol)

NC(=O)C[C@H](O)[C@H](O)c1ccco1

conformer: shape | ΔE (kJ/mol)
1: H14-N1-C2-O3 -10°; N1-C2-C4-C5 -91°; C2-C4-C5-O6 73°; C4-C5-O6-H19 -175°; C4-C5-C7-O8 -48°; hydrogen bond O8-H···O3 1.98 Å | 0.00
2: H14-N1-C2-O3 -172°; N1-C2-C4-C5 -132°; C2-C4-C5-O6 53°; C4-C5-O6-H19 -99°; C4-C5-C7-O8 79°; hydrogen bond O6-H···O8 2.13 Å; hydrogen bond O8-H···O3 1.75 Å | 0.44
3: H14-N1-C2-O3 -3°; N1-C2-C4-C5 -135°; C2-C4-C5-O6 55°; C4-C5-O6-H19 -100°; C4-C5-C7-O8 80°; hydrogen bond O6-H···O8 2.12 Å; hydrogen bond O8-H···O3 1.74 Å | 0.45
4: H14-N1-C2-O3 5°; N1-C2-C4-C5 -157°; C2-C4-C5-O6 -64°; C4-C5-O6-H19 57°; C4-C5-C7-O8 173°; hydrogen bond O6-H···O3 1.96 Å; hydrogen bond O8-H···O6 2.07 Å | 6.18
5: H14-N1-C2-O3 7°; N1-C2-C4-C5 122°; C2-C4-C5-O6 64°; C4-C5-O6-H19 -39°; C4-C5-C7-O8 -49°; hydrogen bond O6-H···O3 1.96 Å | 6.28

NC(=O)C[C@H](O)[C@@H](O)c1ccco1

1: H14-N1-C2-O3 2°; N1-C2-C4-C5 -157°; C2-C4-C5-O6 -62°; C4-C5-O6-H19 56°; C4-C5-C7-O8 176°; hydrogen bond O6-H···O3 1.93 Å; hydrogen bond O8-H···O6 2.10 Å | 0.00
2: H14-N1-C2-O3 -163°; N1-C2-C4-C5 -65°; C2-C4-C5-O6 70°; C4-C5-O6-H19 -165°; C4-C5-C7-O8 170°; hydrogen bond N1-H···O6 2.15 Å; hydrogen bond O6-H···O8 2.14 Å | 2.37
3: H14-N1-C2-O3 -7°; N1-C2-C4-C5 -117°; C2-C4-C5-O6 56°; C4-C5-O6-H19 -103°; C4-C5-C7-O8 82°; hydrogen bond O6-H···O8 2.10 Å; hydrogen bond O8-H···O3 1.81 Å | 3.54
4: H14-N1-C2-O3 -164°; N1-C2-C4-C5 -63°; C2-C4-C5-O6 69°; C4-C5-O6-H19 -168°; C4-C5-C7-O8 173°; hydrogen bond N1-H···O6 2.11 Å; hydrogen bond O6-H···O8 2.13 Å | 4.81
5: H14-N1-C2-O3 6°; N1-C2-C4-C5 -37°; C2-C4-C5-O6 66°; C4-C5-O6-H19 -173°; C4-C5-C7-O8 179°; hydrogen bond N1-H···O6 2.04 Å; hydrogen bond O6-H···O8 2.18 Å | 9.48